Isomers, computed (isolated molecules, 298.15 K, ±0.3 kcal/mol)

C12H21F3N2O3S:

isomer: enthalpy above the lowest of these (kcal/mol)
CO[C@H]1[C@H](NO)CCC[C@@]1(OC(F)(F)F)S[C@@H]1CCNC1: 0.0
CO[C@H]1[C@H](NO)CCC[C@]1(OC(F)(F)F)S[C@@H]1CCNC1: 0.2
CO[C@H]1[C@H](NO)CCC[C@@]1(OC(F)(F)F)S[C@H]1CCNC1: 1.4
CO[C@H]1[C@@H](NO)CCC[C@]1(OC(F)(F)F)S[C@H]1CCNC1: 2.4

C15H21N3O2:

CO[C@H]1NCN[C@H]2CCC[C@]21C(=O)Nc1ccccc1: 0.0
CO[C@H]1NCN[C@@H]2CCC[C@]21C(=O)Nc1ccccc1: 0.2
CO[C@H]1NCN[C@@H]2CCC[C@@]21C(=O)Nc1ccccc1: 1.1
CO[C@H]1NCN[C@H]2CCC[C@@]21C(=O)Nc1ccccc1: 1.4

C18H16ClN3O:

O[C@H](c1cnc2ccccc2n1)[C@@H]1c2ccccc2NC[C@@H]1Cl: 0.0
O[C@H](c1cnc2ccccc2n1)[C@@H]1c2ccccc2NC[C@H]1Cl: 0.6
O[C@H](c1cnc2ccccc2n1)[C@H]1c2ccccc2NC[C@@H]1Cl: 1.3
O[C@H](c1cnc2ccccc2n1)[C@H]1c2ccccc2NC[C@H]1Cl: 2.8

C6H9NO2:

CC(=O)C/N=C/C=C\O: 0.0
CC(=O)C/N=C/C=C/O: 7.1
CC(=O)C/N=C\C=C/O: 9.3
CC(=O)C/N=C\C=C\O: 9.8

C11H19N3O2:

O/N=C\[C@H]1CNC[C@H]2NCC[C@H]3CCO[C@@]312: 0.0
O/N=C/[C@H]1CNC[C@@H]2NCC[C@H]3CCO[C@@]312: 2.7
O/N=C/[C@H]1CNC[C@@H]2NCC[C@@H]3CCO[C@]312: 3.4
O/N=C/[C@H]1CNC[C@@H]2NCC[C@@H]3CCO[C@@]312: 11.8

C9H10BrN:

Cc1ccc(C/N=C\Br)cc1: 0.0
Cc1ccc(C/N=C/Br)cc1: 3.4